**Bonds broken and formed, calculated (gas phase, 298.15 K, bond dissociation enthalpies in kJ/mol, from a machine-learned potential, ±2 kJ/mol)**

CSC1CCC(Cl)C1 + O → CO + SC1CCC(Cl)C1: ΔH 58.7 kJ/mol
  broken: C-S in CSC1CCC(Cl)C1 311.3, O-H in O 496.4
  formed: C-O in CO 384.1, S-H in SC1CCC(Cl)C1 364.9

ClC1CCC(Br)C1 + N → NC1C(Cl)CCC1Br + [H][H]: ΔH 62.3 kJ/mol
  broken: C-H in ClC1CCC(Br)C1 401.0, N-H in N 448.6
  formed: C-N in NC1C(Cl)CCC1Br 351.9, H-H in [H][H] 435.4